A distorted molecule: computed positions (Å), relaxed positions (Å), forces (meV/Å, ±9) and work on the way back, half of force times distance (meV); atoms in the order of the SMILES, hydrogens last

FC(F)(F)O/C=C\[C@H]1C[C@H]1[C@H]1CO1

F1: at (-0.820, -3.330, -2.636); relaxed (-0.845, -3.320, -2.655); force (-119, 1093, -773); work (14)
C2: at (-0.697, -2.130, -3.306); relaxed (-0.678, -2.158, -3.291); force (16, -1444, 573); work (25)
F3: at (-1.840, -1.869, -3.907); relaxed (-1.836, -1.879, -3.895); force (-613, -98, 56); work (0)
F4: at (0.207, -2.292, -4.248); relaxed (0.249, -2.315, -4.217); force (285, 194, 315); work (9)
O5: at (-0.333, -1.167, -2.460); relaxed (-0.281, -1.176, -2.467); force (2191, 13, -1598); work (63)
C6: at (-1.133, -0.871, -1.439); relaxed (-1.160, -0.868, -1.430); force (-2534, 384, 2165); work (45)
C7: at (-0.783, -0.051, -0.429); relaxed (-0.770, -0.063, -0.449); force (1054, -902, -2166); work (34)
C8: at (0.595, 0.513, -0.415); relaxed (0.571, 0.535, -0.347); force (-2062, 1780, 4268); work (189)
C9: at (0.720, 1.911, 0.299); relaxed (0.731, 1.896, 0.291); force (701, -1245, -906); work (17)
C10: at (1.222, 0.703, 1.007); relaxed (1.229, 0.685, 1.009); force (-82, -180, -572); work (1)
C11: at (0.537, 0.215, 2.234); relaxed (0.540, 0.211, 2.241); force (644, 429, 382); work (1)
C12: at (0.308, 1.107, 3.414); relaxed (0.323, 1.104, 3.378); force (530, 393, -1684); work (34)
O13: at (-0.722, 0.724, 2.473); relaxed (-0.757, 0.750, 2.508); force (-1210, 744, 853); work (46)
H14: at (-2.128, -1.322, -1.498); relaxed (-2.146, -1.299, -1.508); force (338, 250, 99); work (-1)
H15: at (-1.548, 0.178, 0.287); relaxed (-1.496, 0.162, 0.318); force (154, 144, 352); work (8)
H16: at (1.281, 0.295, -1.147); relaxed (1.238, 0.309, -1.165); force (1102, -495, -1688); work (-12)
H17: at (1.431, 2.583, -0.143); relaxed (1.451, 2.573, -0.141); force (142, 209, 54); work (0)
H18: at (-0.189, 2.337, 0.656); relaxed (-0.169, 2.349, 0.681); force (-456, 162, 115); work (-2)
H19: at (2.280, 0.512, 1.053); relaxed (2.299, 0.523, 1.023); force (325, 186, -161); work (7)
H20: at (0.618, -0.827, 2.443); relaxed (0.611, -0.853, 2.443); force (163, -762, 35); work (9)
H21: at (0.226, 0.745, 4.415); relaxed (0.250, 0.700, 4.379); force (-191, -442, 295); work (2)
H22: at (0.674, 2.138, 3.313); relaxed (0.648, 2.134, 3.294); force (-377, -412, -11); work (6)

Sum of the work: 494 meV. Energy above the relaxed shape: 493 meV